## Conformers of CP(C)N1CC[C@@H]1[C@@H](N)C(=O)O/C=N/O (calculated, isolated molecules, atoms numbered as in the SMILES, hydrogens last, ±0.1 kcal/mol)

conformer: shape, ΔE (kcal/mol)
1: C1-P2-N4-C5 68°; C6-C7-C8-N9 164°; C7-C8-N9-H28 175°; C7-C8-C10-O11 -112°; C8-C10-O12-C13 -174°, 0.00
2: C1-P2-N4-C5 64°; C6-C7-C8-N9 73°; C7-C8-N9-H28 69°; C7-C8-C10-O11 118°; C8-C10-O12-C13 172°, 0.90
3: C1-P2-N4-C5 -31°; C6-C7-C8-N9 176°; C7-C8-N9-H28 -60°; C7-C8-C10-O11 81°; C8-C10-O12-C13 176°, 1.30
4: C1-P2-N4-C5 -92°; C6-C7-C8-N9 -56°; C7-C8-N9-H28 76°; C7-C8-C10-O11 80°; C8-C10-O12-C13 178°, 1.85
5: C1-P2-N4-C5 -97°; C6-C7-C8-N9 65°; C7-C8-N9-H28 70°; C7-C8-C10-O11 -55°; C8-C10-O12-C13 179°, 2.33